Bonds broken and formed, calculated (isolated molecules, 298.15 K, bond dissociation enthalpies in kcal/mol, machine-learned potential, ±0.5 kcal/mol)

C=CCNC=CCCO + water (O) → C=CCNC=CC(O)CO + hydrogen ([H][H]): ΔH 17.6 kcal/mol
  broken: C-H in C=CCNC=CCCO 85.2, O-H in water (O) 118.6
  formed: C-O in C=CCNC=CC(O)CO 82.1, H-H in hydrogen ([H][H]) 104.1